Isomers, computed (isolated molecules, 298.15 K, from a machine-learned potential, ±0.3 kcal/mol)

**C10H21N**

{"isomer": "CC(C)C/C=N\\CC(C)(C)C", "delta_h_relative_to_the_lowest_isomer_listed_kcal_per_mol": 3.3}
{"isomer": "CC(C)C/C=N/CC(C)(C)C", "delta_h_relative_to_the_lowest_isomer_listed_kcal_per_mol": 0.0}

**C18H22N4O2**

{"isomer": "O=C(C/C(=C/c1c[nH]cn1)c1ncco1)[C@@H]1CC[C@@H]2CC[C@H]2NC1", "delta_h_relative_to_the_lowest_isomer_listed_kcal_per_mol": 4.8}
{"isomer": "O=C(C/C(=C/c1c[nH]cn1)c1ncco1)[C@@H]1CC[C@H]2CC[C@@H]2NC1", "delta_h_relative_to_the_lowest_isomer_listed_kcal_per_mol": 4.6}
{"isomer": "O=C(C/C(=C/c1c[nH]cn1)c1ncco1)[C@@H]1CC[C@@H]2CC[C@@H]2NC1", "delta_h_relative_to_the_lowest_isomer_listed_kcal_per_mol": 3.2}
{"isomer": "O=C(C/C(=C\\c1c[nH]cn1)c1ncco1)[C@@H]1CC[C@@H]2CC[C@@H]2NC1", "delta_h_relative_to_the_lowest_isomer_listed_kcal_per_mol": 0.0}

**C10H18OSi**

{"isomer": "CC(=O)/C=C\\[C@@H]1C[C@@H]1[Si](C)(C)C", "delta_h_relative_to_the_lowest_isomer_listed_kcal_per_mol": 2.4}
{"isomer": "CC(=O)/C=C/[C@@H]1C[C@H]1[Si](C)(C)C", "delta_h_relative_to_the_lowest_isomer_listed_kcal_per_mol": 0.7}
{"isomer": "CC(=O)/C=C/[C@@H]1C[C@@H]1[Si](C)(C)C", "delta_h_relative_to_the_lowest_isomer_listed_kcal_per_mol": 0.2}
{"isomer": "CC(=O)/C=C\\[C@@H]1C[C@H]1[Si](C)(C)C", "delta_h_relative_to_the_lowest_isomer_listed_kcal_per_mol": 0.0}

**C9H10ClN**

{"isomer": "Nc1ccc([C@@H]2C[C@@H]2Cl)cc1", "delta_h_relative_to_the_lowest_isomer_listed_kcal_per_mol": 0.8}
{"isomer": "Nc1ccc([C@@H]2C[C@H]2Cl)cc1", "delta_h_relative_to_the_lowest_isomer_listed_kcal_per_mol": 0.0}

**C17H29NO**

{"isomer": "O=C(N[C@@H]1CCC[C@H]2CCCC[C@H]21)C1CCCCC1", "delta_h_relative_to_the_lowest_isomer_listed_kcal_per_mol": 5.5}
{"isomer": "O=C(N[C@@H]1CCC[C@H]2CCCC[C@@H]21)C1CCCCC1", "delta_h_relative_to_the_lowest_isomer_listed_kcal_per_mol": 4.1}
{"isomer": "O=C(N[C@@H]1CCC[C@@H]2CCCC[C@H]21)C1CCCCC1", "delta_h_relative_to_the_lowest_isomer_listed_kcal_per_mol": 3.5}
{"isomer": "O=C(N[C@@H]1CCC[C@@H]2CCCC[C@@H]21)C1CCCCC1", "delta_h_relative_to_the_lowest_isomer_listed_kcal_per_mol": 0.0}

**C18H27N3O**

{"isomer": "O=C(Nc1cnccn1)[C@@H]1CCC[C@@H]2CCCCCC[C@H]2C1", "delta_h_relative_to_the_lowest_isomer_listed_kcal_per_mol": 1.8}
{"isomer": "O=C(Nc1cnccn1)[C@@H]1CCC[C@H]2CCCCCC[C@H]2C1", "delta_h_relative_to_the_lowest_isomer_listed_kcal_per_mol": 1.1}
{"isomer": "O=C(Nc1cnccn1)[C@@H]1CCC[C@H]2CCCCCC[C@@H]2C1", "delta_h_relative_to_the_lowest_isomer_listed_kcal_per_mol": 1.0}
{"isomer": "O=C(Nc1cnccn1)[C@@H]1CCC[C@@H]2CCCCCC[C@@H]2C1", "delta_h_relative_to_the_lowest_isomer_listed_kcal_per_mol": 0.0}

**C15H23N**

{"isomer": "CC(C)[C@@H]1CCC[C@@H](Cc2ccccc2)N1", "delta_h_relative_to_the_lowest_isomer_listed_kcal_per_mol": 0.6}
{"isomer": "CC(C)[C@@H]1CCC[C@H](Cc2ccccc2)N1", "delta_h_relative_to_the_lowest_isomer_listed_kcal_per_mol": 0.0}

**C4H6Cl2F2**

{"isomer": "FC(F)CCC(Cl)Cl", "delta_h_relative_to_the_lowest_isomer_listed_kcal_per_mol": 1.4}
{"isomer": "FC(F)C[C@@H](Cl)CCl", "delta_h_relative_to_the_lowest_isomer_listed_kcal_per_mol": 0.0}